Reaction thermochemistry, calculated (isolated molecules, 298.15 K, from a machine-learned potential, ±3 kJ/mol)

reaction: heat of reaction (kJ/mol)
- CCCC(=S)OCS(C)(=O)=O + methane (C) -> CC(=S)OCS(C)(=O)=O + propane (CCC): 12.6
- CCCC(=S)OCS(C)(=O)=O + chlorine (ClCl) -> CCCC(=S)OC(Cl)S(C)(=O)=O + hydrogen chloride (Cl): -111.1
- CCCOC(=S)CNC(C)=O + methane (C) -> CCCOC=S + CCNC(C)=O: 36.6
- CCCOC(=S)CNC(C)=O + chlorine (ClCl) -> CCCOC(=S)C(Cl)NC(C)=O + hydrogen chloride (Cl): -118.2
- CCCOC(=S)COC(F)(F)F + methane (C) -> propane (CCC) + COC(=S)COC(F)(F)F: 26.5
- CCCOC(=S)COC(F)(F)F + chlorine (ClCl) -> CC(Cl)COC(=S)COC(F)(F)F + hydrogen chloride (Cl): -123.1
- CCCOC(=S)Cc1ccc(C)cc1 + nitric acid (O[N+](=O)[O-]) -> CCCOC(=S)Cc1ccc(C)cc1[N+](=O)[O-] + water (O): -119.7
- CCCOC(=S)Cc1ccc(C)cc1 + chlorine (ClCl) -> CCCOC(=S)Cc1ccc(C)cc1Cl + hydrogen chloride (Cl): -122.7